**Enthalpies of homolysis (calculated, gas phase, 298.15 K, machine-learned potential, ±2 kJ/mol)**

NC(=O)CC(=C=O)c1ccc(N)cc1

bond	radicals formed	enthalpy of homolysis (kJ/mol)
C-C	N[C]=O + [CH2]C(=C=O)c1ccc(N)cc1	324
C-C	[CH2]C(N)=O + Nc1ccc([C]=C=O)cc1	327
C-H	NC(=O)[CH]C(=C=O)c1ccc(N)cc1 + [H] (hydrogen atom)	363
N-H	[NH]c1ccc(C(=C=O)CC(N)=O)cc1 + [H] (hydrogen atom)	372
C-N	[NH2] (amino radical) + Nc1ccc(C(=C=O)C[C]=O)cc1	421
C-N	NC(=O)CC(=C=O)c1cc[c]cc1 + [NH2] (amino radical)	437
C-C	NC(=O)C[C]=C=O + Nc1cc[c]cc1	444
C-H	NC(=O)CC(=C=O)c1[c]cc(N)cc1 + [H] (hydrogen atom)	470
N-H	[NH]C(=O)CC(=C=O)c1ccc(N)cc1 + [H] (hydrogen atom)	472
C-H	NC(=O)CC(=C=O)c1c[c]c(N)cc1 + [H] (hydrogen atom)	474

NCCC=C=O

bond	radicals formed	enthalpy of homolysis (kJ/mol)
C-C	[CH2]N + [CH2]C=C=O	300
C-N	[NH2] (amino radical) + [CH2]CC=C=O	363
C-H	NC[CH]C=C=O + [H] (hydrogen atom)	376
C-H	N[CH]CC=C=O + [H] (hydrogen atom)	384
C-C	[CH2]CN + [CH]=C=O	389
N-H	[NH]CCC=C=O + [H] (hydrogen atom)	418
C-H	NCC[C]=C=O + [H] (hydrogen atom)	423

Nc1ccc(C(=C=O)Cc2ccncc2)cc1

bond	radicals formed	enthalpy of homolysis (kJ/mol)
C-C	Nc1ccc([C]=C=O)cc1 + [CH2]c1ccncc1	290
C-H	Nc1ccc(C(=C=O)[CH]c2ccncc2)cc1 + [H] (hydrogen atom)	345
N-H	[NH]c1ccc(C(=C=O)Cc2ccncc2)cc1 + [H] (hydrogen atom)	370
C-C	[CH2]C(=C=O)c1ccc(N)cc1 + [c]1ccncc1	385
C-N	[NH2] (amino radical) + O=C=C(Cc1ccncc1)c1cc[c]cc1	436
C-H	Nc1ccc(C(=C=O)Cc2c[c]ncc2)cc1 + [H] (hydrogen atom)	449
C-C	Nc1cc[c]cc1 + O=C=[C]Cc1ccncc1	449
C-H	Nc1c[c]c(C(=C=O)Cc2ccncc2)cc1 + [H] (hydrogen atom)	471
C-H	Nc1ccc(C(=C=O)Cc2[c]cncc2)cc1 + [H] (hydrogen atom)	473
C-H	Nc1[c]cc(C(=C=O)Cc2ccncc2)cc1 + [H] (hydrogen atom)	474